Calculated positions (Å), displacements from the relaxed shape (Å), forces (meV/Å, ±9) and work on the way back, half of force times distance (meV), a distorted molecule. Atoms in the order of the SMILES, hydrogens last

NCC(=O)O/N=C/O:

atom x y z dx dy dz Fx Fy Fz work
N1 -2.321 0.334 -1.956 0.000 0.000 0.000 8 1 0 0
C2 -1.376 0.788 -0.964 0.000 0.000 0.000 14 22 13 0
C3 -0.411 -0.279 -0.475 0.000 0.000 0.000 17 -111 -26 0
O4 -0.387 -1.418 -0.827 0.000 0.000 0.000 -24 7 -19 0
O5 0.428 0.284 0.441 0.000 0.000 0.000 393 51 392 0
N6 1.385 -0.637 0.938 0.000 0.000 0.000 -2017 -2728 -3257 0
C7 2.063 -0.159 1.822 0.017 -0.102 -0.035 -174 7229 3328 428
O8 3.028 -0.705 2.491 0.000 0.000 0.000 981 -1774 83 0
H9 -1.824 -0.019 -2.763 0.000 0.000 0.000 -4 -6 3 0
H10 -2.846 -0.452 -1.595 0.000 0.000 0.000 4 2 0 0
H11 -0.787 1.614 -1.361 0.000 0.000 0.000 -10 0 3 0
H12 -1.907 1.180 -0.096 0.000 0.000 0.000 1 0 -2 0
H13 1.888 0.958 2.193 0.000 0.000 0.000 309 -2307 -818 0
H14 3.084 -1.593 2.116 0.000 0.000 0.000 499 -384 299 0

Sum of the work: 428 meV. Energy above the relaxed shape: 444 meV